Vibrations, calculated (gas phase, harmonic):

C=CC[C@@H]1C=CCC1, C8H12

Harmonic vibrations (cm^-1): 75, 86, 108, 193, 318, 358, 412, 490, 574, 664, 734, 786, 831, 876, 918, 933, 935, 957, 960, 1001, 1018, 1025, 1077, 1095, 1121, 1145, 1194, 1235, 1253, 1278, 1313, 1323, 1324, 1351, 1360, 1397, 1458, 1484, 1491, 1506, 1660, 1694, 2989, 3018, 3026, 3044, 3067, 3082, 3112, 3135, 3145, 3181, 3206, 3235
Zero-point energy: 4.851 eV
Entropy at 298.15 K (vibrations below 60 cm^-1 counted as 60): 371.5 J/(mol K)
Rotational constants (GHz): 4.943, 1.190, 1.034

C#Cc1nn[nH]n1, C3H2N4

Harmonic vibrations (cm^-1): 164, 170, 447, 520, 603, 612, 655, 686, 732, 768, 1031, 1059, 1125, 1199, 1259, 1323, 1463, 1512, 2200, 3464, 3658
Zero-point energy: 1.528 eV
Entropy at 298.15 K (vibrations below 60 cm^-1 counted as 60): 313.4 J/(mol K)
Rotational constants (GHz): 10.386, 2.058, 1.717

N[C@@H]1CC[C@H](CO)C1, C6H13NO

Harmonic vibrations (cm^-1): 72, 162, 208, 270, 300, 328, 386, 398, 578, 612, 698, 742, 785, 832, 860, 900, 923, 963, 984, 1012, 1029, 1042, 1059, 1117, 1151, 1172, 1188, 1228, 1255, 1273, 1301, 1321, 1332, 1352, 1359, 1384, 1397, 1402, 1486, 1495, 1499, 1513, 1528, 1653, 2992, 3019, 3039, 3043, 3048, 3054, 3068, 3089, 3094, 3117, 3495, 3546, 3580
Zero-point energy: 5.253 eV
Entropy at 298.15 K (vibrations below 60 cm^-1 counted as 60): 362.1 J/(mol K)
Rotational constants (GHz): 2.861, 1.852, 1.576

CN(/C=C/S(C)(=O)=O)Cc1ccc(N)cc1, C11H16N2O2S

Harmonic vibrations (cm^-1): 14, 26, 32, 72, 95, 117, 147, 177, 202, 224, 261, 275, 286, 305, 318, 337, 363, 391, 415, 418, 448, 499, 510, 528, 539, 595, 622, 652, 723, 732, 775, 787, 830, 835, 858, 866, 902, 949, 975, 976, 982, 987, 1007, 1032, 1096, 1106, 1145, 1146, 1162, 1201, 1209, 1232, 1238, 1305, 1309, 1329, 1350, 1358, 1359, 1361, 1386, 1440, 1461, 1463, 1464, 1474, 1492, 1494, 1519, 1561, 1635, 1657, 1670, 1676, 3018, 3041, 3060, 3093, 3094, 3141, 3164, 3164, 3167, 3175, 3180, 3182, 3184, 3225, 3571, 3674
Zero-point energy: 7.161 eV
Entropy at 298.15 K (vibrations below 60 cm^-1 counted as 60): 541.4 J/(mol K)
Rotational constants (GHz): 1.043, 0.196, 0.179

Nc1ncnc2cc(C(F)(F)F)ccc12, C9H6F3N3

Harmonic vibrations (cm^-1): 22, 67, 119, 145, 192, 256, 258, 303, 344, 362, 409, 431, 491, 503, 516, 525, 572, 575, 602, 606, 683, 704, 739, 756, 802, 845, 900, 935, 935, 972, 996, 1033, 1080, 1137, 1171, 1179, 1204, 1218, 1275, 1324, 1333, 1370, 1390, 1425, 1478, 1494, 1538, 1616, 1622, 1661, 1684, 3187, 3188, 3211, 3224, 3602, 3732
Zero-point energy: 3.964 eV
Entropy at 298.15 K (vibrations below 60 cm^-1 counted as 60): 446.6 J/(mol K)
Rotational constants (GHz): 1.501, 0.342, 0.293

ONc1nc2c([nH]1)CCC[C@@H]2[C@@H](O)[C@@H]1CCCCc2[nH]ncc21, C16H23N5O2

Harmonic vibrations (cm^-1): 25, 31, 45, 63, 72, 102, 122, 153, 166, 183, 205, 216, 235, 236, 273, 287, 316, 318, 350, 373, 377, 396, 401, 436, 468, 488, 495, 514, 518, 531, 556, 598, 621, 646, 652, 674, 690, 719, 724, 729, 758, 778, 829, 845, 873, 882, 889, 898, 910, 928, 959, 961, 975, 1000, 1008, 1045, 1048, 1063, 1067, 1083, 1101, 1106, 1118, 1129, 1141, 1154, 1162, 1170, 1186, 1202, 1210, 1235, 1251, 1255, 1270, 1272, 1286, 1298, 1307, 1321, 1324, 1343, 1346, 1369, 1374, 1380, 1384, 1386, 1387, 1388, 1394, 1400, 1412, 1418, 1448, 1453, 1483, 1485, 1488, 1490, 1491, 1494, 1495, 1506, 1545, 1553, 1610, 1624, 1666, 2970, 3006, 3010, 3017, 3019, 3025, 3033, 3035, 3042, 3060, 3061, 3068, 3072, 3075, 3090, 3094, 3111, 3252, 3517, 3666, 3676, 3679, 3823
Zero-point energy: 10.756 eV
Entropy at 298.15 K (vibrations below 60 cm^-1 counted as 60): 604.4 J/(mol K)
Rotational constants (GHz): 0.399, 0.180, 0.153